Calculated electron affinities of radicals (isolated molecules, 298.15 K, ±1.8 kJ/mol):

radical: anion, electron affinity (kJ/mol)
C=Cc1ccc([NH])o1: C=Cc1ccc([NH-])o1, 143.3
CCC(=O)[C](O)S: CCC(=O)[C-](O)S, 180.7
C[CH]C(=O)C(O)S: C[CH-]C(=O)C(O)S, 221.2
CCC(=O)C(O)[S]: CCC(=O)C(O)[S-], 273.6
O=C([N]CF)OCBr: O=C([N-]CF)OCBr, 344.8